**Effects of one substituent (calculated, gas phase, 298.15 K, from a machine-learned potential, ±0.6 kcal/mol)**

Bond dissociation enthalpy:

substituent	molecule	product	bond dissociation enthalpy (kcal/mol)
isopropyl	CC(C)c1cccc(-c2ccccc2)c1	CC(C)c1[c]c(-c2ccccc2)ccc1 + [H]	111.8
vinyl	C=Cc1cccc(-c2ccccc2)c1	C=Cc1[c]c(-c2ccccc2)ccc1 + [H]	112.0
methoxycarbonyl	COC(=O)c1cccc(-c2ccccc2)c1	COC(=O)c1[c]c(-c2ccccc2)ccc1 + [H]	113.5
trifluoromethyl	FC(F)(F)c1cccc(-c2ccccc2)c1	FC(F)(F)c1[c]c(-c2ccccc2)ccc1 + [H]	113.9
trifluoromethoxy	FC(F)(F)Oc1cccc(-c2ccccc2)c1	FC(F)(F)Oc1[c]c(-c2ccccc2)ccc1 + [H]	114.2

substituent	molecule	product	bond dissociation enthalpy (kcal/mol)
phenyl	COCCC(=O)OC(C)Cc1ccccc1	[CH2]C(Cc1ccccc1)OC(=O)CCOC + [H]	102.8
propynyl	CC#CCC(C)OC(=O)CCOC	[CH2]C(CC#CC)OC(=O)CCOC + [H]	103.0
chloromethyl	COCCC(=O)OC(C)CCCl	[CH2]C(CCCl)OC(=O)CCOC + [H]	103.1
H	COCCC(=O)OC(C)C	[CH2]C(C)OC(=O)CCOC + [H]	103.1
difluoromethyl	COCCC(=O)OC(C)CC(F)F	[CH2]C(CC(F)F)OC(=O)CCOC + [H]	103.2

Proton affinity:

substituent	molecule	product	proton affinity (kcal/mol)
carboxy	CC(=O)Nc1cc(C(=O)O)on1	CC(=O)Nc1cc(C(=O)O)o[nH+]1	211.3
H	CC(=O)Nc1ccon1	CC(=O)Nc1cco[nH+]1	214.8
2-thienyl	CC(=O)Nc1cc(-c2cccs2)on1	CC(=O)Nc1cc(-c2cccs2)o[nH+]1	221.5
phenyl	CC(=O)Nc1cc(-c2ccccc2)on1	CC(=O)Nc1cc(-c2ccccc2)o[nH+]1	221.5
benzyl	CC(=O)Nc1cc(Cc2ccccc2)on1	CC(=O)Nc1cc(Cc2ccccc2)o[nH+]1	222.9